Deprotonation enthalpies, computed (gas phase, 298.15 K, ±0.02 eV)

N#CN1CCC(C2CC2)CC1=O:

| ion formed | atom | deprotonation enthalpy (eV) |
| --- | --- | --- |
| N#CN1CCC(C2CC2)[CH-]C1=O | C | 15.382 |

N#CN1CCC(C=O)CC1=O:

| ion formed | atom | deprotonation enthalpy (eV) |
| --- | --- | --- |
| N#CN1CC[C-](C=O)CC1=O | C | 14.876 |
| N#CN1CCC(C=O)[CH-]C1=O | C | 14.950 |

N#CN1CCC(CN)CC1=O:

| ion formed | atom | deprotonation enthalpy (eV) |
| --- | --- | --- |
| N#CN1CCC(CN)[CH-]C1=O | C | 15.283 |
| N#CN1CCC(C[NH-])CC1=O | N | 16.287 |

N#CN1CCC(Cc2ccccc2)CC1=O:

| ion formed | atom | deprotonation enthalpy (eV) |
| --- | --- | --- |
| N#CN1CCC(Cc2ccccc2)[CH-]C1=O | C | 15.311 |

N#CN1CCC(F)CC1=O:

| ion formed | atom | deprotonation enthalpy (eV) |
| --- | --- | --- |
| N#CN1CCC(F)[CH-]C1=O | C | 14.902 |

N#CN1CCC(S)CC1=O:

| ion formed | atom | deprotonation enthalpy (eV) |
| --- | --- | --- |
| N#CN1CCC([S-])CC1=O | S | 14.457 |
| N#CN1CCC(S)[CH-]C1=O | C | 15.011 |

N#CN1CCC([N+](=O)[O-])CC1=O:

| ion formed | atom | deprotonation enthalpy (eV) |
| --- | --- | --- |
| N#CN1CC[C-]([N+](=O)[O-])CC1=O | C | 14.643 |
| N#CN1CCC([N+](=O)[O-])[CH-]C1=O | C | 14.645 |

N#CN1CCCCC1=O:

| ion formed | atom | deprotonation enthalpy (eV) |
| --- | --- | --- |
| N#CN1CCC[CH-]C1=O | C | 15.451 |

NC(=O)C1CCN(C(N)=O)C(=O)C1:

| ion formed | atom | deprotonation enthalpy (eV) |
| --- | --- | --- |
| NC(=O)C1[CH-]C(=O)N(C(N)=O)CC1 | C | 15.038 |
| [NH-]C(=O)C1CCN(C(N)=O)C(=O)C1 | N | 15.085 |
| [NH-]C(=O)N1CCC(C(N)=O)CC1=O | N | 15.273 |
| NC(=O)[C-]1CCN(C(N)=O)C(=O)C1 | C | 15.720 |

NC(=O)C1CCN(C2CC2)C(=O)C1:

| ion formed | atom | deprotonation enthalpy (eV) |
| --- | --- | --- |
| [NH-]C(=O)C1CCN(C2CC2)C(=O)C1 | N | 15.290 |
| NC(=O)C1[CH-]C(=O)N(C2CC2)CC1 | C | 15.705 |
| NC(=O)[C-]1CCN(C2CC2)C(=O)C1 | C | 15.914 |

NC(=O)C1CCN(Cc2ccccc2)C(=O)C1:

| ion formed | atom | deprotonation enthalpy (eV) |
| --- | --- | --- |
| [NH-]C(=O)C1CCN(Cc2ccccc2)C(=O)C1 | N | 15.214 |
| NC(=O)C1[CH-]C(=O)N(Cc2ccccc2)CC1 | C | 15.599 |
| NC(=O)[C-]1CCN(Cc2ccccc2)C(=O)C1 | C | 15.852 |